Computed tautomeric equilibria (isolated molecules, 298.15 K, ±0.04 eV):

| tautomer A | tautomer B | ΔH (A to B) (eV) | ΔG (A to B) (eV) |
| --- | --- | --- | --- |
| C[Si](C)(C)c1cc(S)cc(OCc2ncccn2)n1 | C[Si](C)(C)C1=CC(=S)CC(OCc2ncccn2)=N1 | 0.753 | 0.748 |
| C[Si](C)(C)c1cc(S)cc(OCc2ncccn2)n1 | C[Si](C)(C)c1cc(=S)cc(OCc2ncccn2)[nH]1 | 0.422 | 0.439 |
| C[Si](C)(C)c1ccc(C(N)=O)c2cnccc12 | C[Si](C)(C)c1ccc(C(=N)O)c2cnccc12 | 0.511 | 0.520 |